# Heats of reaction, computed (gas phase, 298.15 K, from a machine-learned potential, ±3 kJ/mol)

reaction: type | heat of reaction (kJ/mol) | ΔG (kJ/mol) | log10 K
CCCCS(C)(=O)=O + CCN ⇌ CC(CN)CCS(C)(=O)=O + C: reverse of the exchange of groups with methane | -22 | -7 | 1.2
CC(CN)CC(Cl)S(C)(=O)=O + Cl ⇌ CC(CN)CCS(C)(=O)=O + ClCl: reverse of the chlorination of a saturated carbon | 104 | 101 | -17.8
CC(C)CN + CCS(C)(=O)=O ⇌ CC(CN)CCS(C)(=O)=O + C: reverse of the exchange of groups with methane | -16 | -1 | 0.3
CC(CCS(C)(=O)=O)C(N)Cl + Cl ⇌ CC(CN)CCS(C)(=O)=O + ClCl: reverse of the chlorination of a saturated carbon | 145 | 144 | -25.2